# Conformers of OC[C@H]1C[C@@H](c2ccccc2)CO1, calculated (gas phase, atoms numbered as in the SMILES, hydrogens last, machine-learned potential, ±0.4 kJ/mol)

conformer,shape,energy above the lowest (kJ/mol)
1,H14-O1-C2-C3 -57°; O1-C2-C3-C4 -60°; C4-C5-C6-C7 -125°,0.0
2,H14-O1-C2-C3 50°; O1-C2-C3-C4 -176°; C4-C5-C6-C7 171°,5.4
3,H14-O1-C2-C3 -164°; O1-C2-C3-C4 -52°; C4-C5-C6-C7 -127°,8.4
4,H14-O1-C2-C3 -68°; O1-C2-C3-C4 68°; C4-C5-C6-C7 -120°,12.4
5,H14-O1-C2-C3 176°; O1-C2-C3-C4 63°; C4-C5-C6-C7 169°,14.2